Geometry and vibrations (computed, isolated molecules, Å, at the energy minimum)

CC(C)(C)C[C@@H](Br)c1ccc(Cl)cc1, C12H16BrCl:

Vibrational wavenumbers, cm⁻¹: 31, 43, 58, 94, 122, 147, 167, 215, 237, 249, 285, 291, 320, 324, 352, 370, 411, 415, 423, 457, 502, 538, 638, 656, 683, 738, 771, 803, 839, 849, 924, 932, 953, 954, 962, 963, 982, 1034, 1037, 1062, 1090, 1121, 1124, 1177, 1197, 1199, 1228, 1253, 1285, 1296, 1316, 1335, 1365, 1390, 1402, 1405, 1431, 1444, 1480, 1487, 1492, 1493, 1513, 1516, 1524, 1531, 1622, 1645, 3022, 3024, 3029, 3036, 3080, 3096, 3098, 3101, 3103, 3106, 3124, 3125, 3176, 3186, 3212, 3213
Zero-point energy: 657.5 kJ/mol
Entropy at 298.15 K (vibrations below 60 cm^-1 counted as 60): 516.5 J/(mol K)
Rotational constants (GHz): 0.555, 0.277, 0.207

30
C12H16BrCl
H 0.6556 -0.7417 -2.0622
C -0.5381 1.7265 1.3267
C 0.3356 2.1714 -0.8638
H -1.2901 0.3850 -1.7133
H 1.9760 -1.8785 0.4667
H -0.4826 -2.0614 -2.3717
H -1.5558 -0.9089 1.0401
C -0.5380 1.4638 -0.0441
C 1.2065 3.3420 1.0327
C 0.3454 -1.7361 -1.7388
C 0.3296 2.6604 1.8707
H 0.3318 2.8654 2.9309
H 0.8447 -1.2015 1.6396
H -1.1174 -3.6362 -0.4533
H 0.5686 -3.8074 0.0462
C -0.3280 -3.1966 0.1576
Cl 2.2963 4.5037 1.7083
H 0.3362 1.9872 -1.9305
H 1.8977 3.6546 -0.9695
Br -3.3089 1.0416 -0.4748
H 1.1843 -2.4116 -1.9102
C 1.1111 -1.2233 0.5815
C -1.4370 0.4250 -0.6380
H 1.4116 -0.2188 0.2891
C 1.2159 3.1097 -0.3337
H -1.2302 1.2050 1.9739
C -0.0481 -1.7529 -0.2628
C -1.3577 -0.9704 -0.0327
H -2.1737 -1.5518 -0.4663
H -0.6412 -3.2441 1.2017

O=C(OC(F)F)c1cccc(N(O)CCO)c1, C10H11F2NO4:

Vibrational wavenumbers, cm⁻¹: 24, 32, 48, 56, 70, 89, 117, 159, 175, 197, 262, 272, 301, 318, 333, 391, 422, 437, 451, 484, 510, 531, 559, 572, 631, 673, 683, 705, 760, 770, 826, 862, 910, 933, 943, 946, 996, 1005, 1014, 1083, 1099, 1106, 1117, 1121, 1131, 1151, 1183, 1190, 1225, 1241, 1287, 1316, 1326, 1348, 1372, 1381, 1398, 1401, 1425, 1454, 1473, 1476, 1511, 1522, 1633, 1655, 1801, 3007, 3019, 3101, 3116, 3172, 3198, 3207, 3229, 3236, 3810, 3820
Zero-point energy: 555.1 kJ/mol
Entropy at 298.15 K (vibrations below 60 cm^-1 counted as 60): 541.3 J/(mol K)
Rotational constants (GHz): 1.208, 0.172, 0.157

28
C10H11F2NO4
H 0.3163 2.6675 -2.1975
N 1.1347 -1.2965 1.2313
F -3.3346 4.5569 -0.6868
H 0.6581 -2.9044 -0.0595
O -2.8104 1.6081 -0.0378
C -0.2935 0.3578 0.2185
C 1.7446 1.2501 -1.4393
C 0.9578 -0.2514 0.2760
H 2.3732 -3.7278 1.7086
H 2.8329 -1.2956 2.0662
C -3.2093 3.6341 -1.6500
H 2.9500 -0.2676 -0.5081
H 2.5454 1.5923 -2.0788
O -1.9621 3.0404 -1.5591
O 2.5116 -1.7042 1.2572
H -1.0938 0.0506 0.8763
H -0.6838 -2.1703 0.8365
H -0.3566 -4.2583 1.8789
F -3.2372 4.2627 -2.8272
O 1.6507 -4.3441 1.8533
H -4.0190 2.9169 -1.5743
C 1.9800 0.2000 -0.5559
H 0.4124 -3.0945 2.9633
C 0.4995 1.8551 -1.5123
C -1.8766 1.9875 -0.6903
C 0.4772 -3.5655 1.9774
C 0.3522 -2.4959 0.9106
C -0.5198 1.3962 -0.6773

O=[N+]([O-])[C@@]12C[C@@H](OC(F)(F)F)CN[C@@]13CCNC[C@@H]3[C@H]2F, C11H15F4N3O3:

Vibrational wavenumbers, cm⁻¹: 10, 44, 54, 64, 106, 134, 148, 154, 178, 191, 213, 253, 282, 284, 309, 326, 337, 365, 401, 426, 450, 459, 470, 479, 505, 529, 537, 611, 628, 640, 674, 684, 729, 750, 778, 802, 821, 852, 874, 882, 903, 918, 958, 960, 988, 1006, 1041, 1043, 1070, 1083, 1111, 1124, 1128, 1157, 1162, 1173, 1181, 1188, 1190, 1212, 1234, 1239, 1264, 1267, 1286, 1290, 1302, 1321, 1329, 1339, 1346, 1348, 1351, 1362, 1388, 1399, 1404, 1436, 1448, 1477, 1481, 1488, 1489, 1511, 1516, 1524, 1604, 2967, 2983, 3012, 3052, 3058, 3080, 3096, 3104, 3112, 3113, 3129, 3134, 3135, 3523, 3559
Zero-point energy: 738.9 kJ/mol
Entropy at 298.15 K (vibrations below 60 cm^-1 counted as 60): 564.9 J/(mol K)
Rotational constants (GHz): 0.528, 0.198, 0.173

36
C11H15F4N3O3
H 3.8723 -1.6612 -0.1643
O -2.8796 0.6314 -1.9247
H 1.9996 2.0339 0.2835
H 4.0366 0.5486 -0.6211
H -2.6523 0.7128 0.8381
H 1.6766 -2.6499 0.6152
C -1.9060 0.0014 -1.0632
H -0.2891 0.9499 -2.1042
H -0.8223 -1.5939 1.2730
H -0.6792 -0.6785 -2.6827
C -0.5838 -0.0622 -1.7910
F -0.6042 -0.7483 3.0797
H 1.8846 1.2789 -1.3112
F -4.6383 -0.2303 -0.8683
N 2.9936 -1.1710 -0.0877
H 1.6384 -0.0312 2.1476
F -3.8968 -1.2221 -2.6189
C 1.9643 1.0828 -0.2405
H -2.2250 -1.0150 -0.8377
C -4.0397 -0.0180 -2.0478
C 3.2429 0.2725 0.0700
H 1.1596 -1.0686 -1.3248
F -4.8471 0.7032 -2.8021
C -1.7858 0.8450 0.1942
C 2.1803 -1.7642 1.0015
O -1.3768 2.1437 2.4459
C 1.1969 -0.6835 1.3973
N -0.3472 1.6902 1.9798
H 2.7904 -2.0611 1.8599
C -0.2864 -0.7768 1.7469
H -1.7764 1.8889 -0.1250
O 0.7763 2.0548 2.2946
H 3.5902 0.5218 1.0800
N 0.3387 -0.6932 -0.8666
C -0.5086 0.5710 0.9707
C 0.8032 0.1982 0.2038